Conformers of O=C(CF)CC(=O)CF (computed, isolated molecules, atoms numbered as in the SMILES, hydrogens last, ±0.4 kJ/mol)

conformer: shape | relative energy (kJ/mol)
- 1: O1-C2-C3-F4 -168°; O1-C2-C5-C6 -114°; C2-C5-C6-O7 7°; C5-C6-C8-F9 -6° | 0.0
- 2: O1-C2-C3-F4 176°; O1-C2-C5-C6 -142°; C2-C5-C6-O7 -140°; C5-C6-C8-F9 -9° | 6.1
- 3: O1-C2-C3-F4 -167°; O1-C2-C5-C6 -122°; C2-C5-C6-O7 26°; C5-C6-C8-F9 -174° | 7.9
- 4: O1-C2-C3-F4 1°; O1-C2-C5-C6 104°; C2-C5-C6-O7 10°; C5-C6-C8-F9 -9° | 12.1
- 5: O1-C2-C3-F4 -156°; O1-C2-C5-C6 -81°; C2-C5-C6-O7 -82°; C5-C6-C8-F9 -176° | 13.0